Enthalpies of homolysis, calculated (isolated molecules, 298.15 K, ±0.5 kcal/mol)

OCC(O)C=CF

bond: radicals formed; enthalpy of homolysis (kcal/mol)
C-C: [CH2]O + O[CH]C=CF; 69.3
C-H: OC[C](O)C=CF + [H] (hydrogen atom); 80.5
C-O: OC[CH]C=CF + [OH] (hydroxyl radical); 84.2
C-H: O[CH]C(O)C=CF + [H] (hydrogen atom); 95.7
C-O: [OH] (hydroxyl radical) + [CH2]C(O)C=CF; 96.9
C-C: O[CH]CO + [CH]=CF; 100.3
O-H: [O]CC(O)C=CF + [H] (hydrogen atom); 106.1
O-H: [O]C(C=CF)CO + [H] (hydrogen atom); 107.1
C-H: OCC(O)[C]=CF + [H] (hydrogen atom); 112.8
C-H: OCC(O)C=[C]F + [H] (hydrogen atom); 112.9
C-F: [CH]=CC(O)CO + [F] (fluorine atom); 123.6

OCCC=CC(O)CF

C-C: [CH2]O + [CH2]C=CC(O)CF; 72.7
C-C: O[CH]C=CCCO + [CH2]F; 74.3
C-H: OCCC=C[C](O)CF + [H] (hydrogen atom); 81.8
C-O: OCCC=C[CH]CF + [OH] (hydroxyl radical); 82.2
C-H: OC[CH]C=CC(O)CF + [H] (hydrogen atom); 88.4
C-O: [OH] (hydroxyl radical) + [CH2]CC=CC(O)CF; 95.1
C-H: O[CH]CC=CC(O)CF + [H] (hydrogen atom); 96.1
C-C: [CH]=CCCO + O[CH]CF; 97.3
C-H: OCCC=CC(O)[CH]F + [H] (hydrogen atom); 101.6
C-C: [CH2]CO + [CH]=CC(O)CF; 102.4
O-H: [O]CCC=CC(O)CF + [H] (hydrogen atom); 105.6
C-H: OCC[C]=CC(O)CF + [H] (hydrogen atom); 107.5
O-H: [O]C(C=CCCO)CF + [H] (hydrogen atom); 108.2
C-H: OCCC=[C]C(O)CF + [H] (hydrogen atom); 109.5
C-F: [CH2]C(O)C=CCCO + [F] (fluorine atom); 113.7

C#CC=CCOC=C

C-O: C#CC=C[CH2] + C=C[O]; 46.3
C-H: C#CC=C[CH]OC=C + [H] (hydrogen atom); 78.8
C-O: C#CC=CC[O] + [CH]=C (vinyl radical); 101.0
C-C: [CH]=CC#C + [CH2]OC=C; 101.4
C-H: C#C[C]=CCOC=C + [H] (hydrogen atom); 102.3
C-H: C#CC=CCO[C]=C + [H] (hydrogen atom); 110.3
C-H: C#CC=[C]COC=C + [H] (hydrogen atom); 111.7
C-H: [CH]=COCC=CC#C + [H] (hydrogen atom); 112.9
C-H: [C]#CC=CCOC=C + [H] (hydrogen atom); 130.5
C-C: [C]#C + [CH]=CCOC=C; 138.7

C=COC(C)C=CF

C-O: C=C[O] + C[CH]C=CF; 51.5
C-C: C=CO[CH]C=CF + [CH3] (methyl radical); 75.6
C-H: C=CO[C](C)C=CF + [H] (hydrogen atom); 86.0
C-C: C=CO[CH]C + [CH]=CF; 101.5
C-O: [CH]=C (vinyl radical) + CC([O])C=CF; 102.3
C-H: [CH2]C(C=CF)OC=C + [H] (hydrogen atom); 103.3
C-H: C=[C]OC(C)C=CF + [H] (hydrogen atom); 109.4
C-H: C=COC(C)C=[C]F + [H] (hydrogen atom); 113.0
C-H: [CH]=COC(C)C=CF + [H] (hydrogen atom); 113.0
C-H: C=COC(C)[C]=CF + [H] (hydrogen atom); 113.4
C-F: [CH]=CC(C)OC=C + [F] (fluorine atom); 124.2

C=COC(F)C=CO

C-O: C=C[O] + OC=C[CH]F; 57.3
O-H: C=COC(F)C=C[O] + [H] (hydrogen atom); 87.9
C-H: C=CO[C](F)C=CO + [H] (hydrogen atom); 89.4
C-O: [CH]=C (vinyl radical) + [O]C(F)C=CO; 97.3
C-F: C=CO[CH]C=CO + [F] (fluorine atom); 101.6
C-C: C=CO[CH]F + [CH]=CO; 106.1
C-H: C=[C]OC(F)C=CO + [H] (hydrogen atom); 111.1
C-H: C=COC(F)C=[C]O + [H] (hydrogen atom); 111.2
C-O: [CH]=CC(F)OC=C + [OH] (hydroxyl radical); 111.9
C-H: [CH]=COC(F)C=CO + [H] (hydrogen atom); 114.2
C-H: C=COC(F)[C]=CO + [H] (hydrogen atom); 115.3

C=COC(N)C=CCN

C-O: C=C[O] + N[CH]C=CCN; 49.8
C-N: [CH2]C=CC(N)OC=C + [NH2] (amino radical); 71.3
C-H: C=COC(N)C=C[CH]N + [H] (hydrogen atom); 75.6
C-N: C=CO[CH]C=CCN + [NH2] (amino radical); 75.7
C-H: C=CO[C](N)C=CCN + [H] (hydrogen atom); 83.3
C-C: [CH]=CC(N)OC=C + [CH2]N; 94.5
C-C: C=CO[CH]N + [CH]=CCN; 98.8
C-O: [CH]=C (vinyl radical) + NCC=CC(N)[O]; 100.8
N-H: C=COC(N)C=CC[NH] + [H] (hydrogen atom); 101.1
N-H: C=COC([NH])C=CCN + [H] (hydrogen atom); 103.1
C-H: C=[C]OC(N)C=CCN + [H] (hydrogen atom); 107.2
C-H: C=COC(N)C=[C]CN + [H] (hydrogen atom); 109.3
C-H: C=COC(N)[C]=CCN + [H] (hydrogen atom); 110.5
C-H: [CH]=COC(N)C=CCN + [H] (hydrogen atom); 111.8

C=COC(O)C=CCF

C-O: C=C[O] + O[CH]C=CCF; 53.2
C-H: C=CO[C](O)C=CCF + [H] (hydrogen atom); 84.2
C-H: C=COC(O)C=C[CH]F + [H] (hydrogen atom); 84.3
C-O: C=CO[CH]C=CCF + [OH] (hydroxyl radical); 84.4
C-F: [CH2]C=CC(O)OC=C + [F] (fluorine atom); 97.5
C-O: [CH]=C (vinyl radical) + [O]C(O)C=CCF; 99.5
C-C: C=CO[CH]O + [CH]=CCF; 99.8
C-C: [CH]=CC(O)OC=C + [CH2]F; 103.0
O-H: C=COC([O])C=CCF + [H] (hydrogen atom); 107.2
C-H: C=[C]OC(O)C=CCF + [H] (hydrogen atom); 109.9
C-H: C=COC(O)C=[C]CF + [H] (hydrogen atom); 110.9
C-H: C=COC(O)[C]=CCF + [H] (hydrogen atom); 111.8
C-H: [CH]=COC(O)C=CCF + [H] (hydrogen atom); 112.8

C=COCC=CC#CC

C-O: C=C[O] + [CH2]C=CC#CC; 46.4
C-H: C=CO[CH]C=CC#CC + [H] (hydrogen atom); 79.0
C-H: [CH2]C#CC=CCOC=C + [H] (hydrogen atom); 87.7
C-O: [CH]=C (vinyl radical) + CC#CC=CC[O]; 100.9
C-C: [CH2]OC=C + [CH]=CC#CC; 101.4
C-H: C=COCC=[C]C#CC + [H] (hydrogen atom); 101.7
C-H: C=[C]OCC=CC#CC + [H] (hydrogen atom); 109.9
C-H: C=COC[C]=CC#CC + [H] (hydrogen atom); 112.0
C-H: [CH]=COCC=CC#CC + [H] (hydrogen atom); 112.9
C-C: [C]#CC=CCOC=C + [CH3] (methyl radical); 123.1
C-C: [CH]=CCOC=C + [C]#CC; 138.6